**Computed conformers (gas phase, atoms numbered as in the SMILES, hydrogens last, ±0.1 kcal/mol)**

c1cc(Oc2n[nH]c3ccccc23)c2cn[nH]c2c1

| conformer | shape | energy above the lowest (kcal/mol) |
| --- | --- | --- |
| 1 | C2-C3-O4-C5 142°; C3-O4-C5-N6 133° | 0.00 |
| 2 | C2-C3-O4-C5 -130°; C3-O4-C5-N6 22° | 0.17 |
| 3 | C2-C3-O4-C5 126°; C3-O4-C5-N6 -17° | 0.20 |
| 4 | C2-C3-O4-C5 0°; C3-O4-C5-N6 0° | 0.37 |
| 5 | C2-C3-O4-C5 56°; C3-O4-C5-N6 15° | 0.91 |

c1cc(Oc2nccnn2)c2ccnnc2c1

| conformer | shape | energy above the lowest (kcal/mol) |
| --- | --- | --- |
| 1 | C2-C3-O4-C5 102°; C3-O4-C5-N6 179° | 0.00 |
| 2 | C2-C3-O4-C5 104°; C3-O4-C5-N6 -4° | 0.29 |

c1cc(Oc2nnc(CCCCC[C@@H]3CCOC3)s2)cnn1

| conformer | shape | energy above the lowest (kcal/mol) |
| --- | --- | --- |
| 1 | C2-C3-O4-C5 -99°; C3-O4-C5-N6 -3°; N7-C8-C9-C10 120°; C8-C9-C10-C11 -81°; C9-C10-C11-C12 59° | 0.00 |
| 2 | C2-C3-O4-C5 1°; C3-O4-C5-N6 5°; N7-C8-C9-C10 -117°; C8-C9-C10-C11 62°; C9-C10-C11-C12 -180° | 1.83 |
| 3 | C2-C3-O4-C5 2°; C3-O4-C5-N6 1°; N7-C8-C9-C10 79°; C8-C9-C10-C11 60°; C9-C10-C11-C12 60° | 1.83 |
| 4 | C2-C3-O4-C5 146°; C3-O4-C5-N6 -14°; N7-C8-C9-C10 -110°; C8-C9-C10-C11 178°; C9-C10-C11-C12 -179° | 2.78 |
| 5 | C2-C3-O4-C5 163°; C3-O4-C5-N6 -5°; N7-C8-C9-C10 118°; C8-C9-C10-C11 180°; C9-C10-C11-C12 179° | 2.94 |